Calculated enthalpies of isomers (isolated molecules, 298.15 K, from a machine-learned potential, ±0.4 kcal/mol)

**C8H15NO**

{"isomer": "CC#C[C@@H](CN)CCCO", "delta_h_relative_to_the_lowest_isomer_listed_kcal_per_mol": 65.1}
{"isomer": "OCC[C@@H]1C[C@H]2NCC[C@@H]12", "delta_h_relative_to_the_lowest_isomer_listed_kcal_per_mol": 48.7}
{"isomer": "CCC/C(CC(C)=O)=N\\C", "delta_h_relative_to_the_lowest_isomer_listed_kcal_per_mol": 34.5}
{"isomer": "CCNC(=O)CC1CCC1", "delta_h_relative_to_the_lowest_isomer_listed_kcal_per_mol": 29.9}
{"isomer": "CC(=O)NCCC1CCC1", "delta_h_relative_to_the_lowest_isomer_listed_kcal_per_mol": 29.9}
{"isomer": "CC(C)(C)C[C@@H](O)CC#N", "delta_h_relative_to_the_lowest_isomer_listed_kcal_per_mol": 24.6}
{"isomer": "CC(=O)[C@@H]1CCC[C@H](N)C1", "delta_h_relative_to_the_lowest_isomer_listed_kcal_per_mol": 17.2}
{"isomer": "C[C@H]1CC[C@H](C(N)=O)CC1", "delta_h_relative_to_the_lowest_isomer_listed_kcal_per_mol": 0.0}

**C15H14N4O**

{"isomer": "C=Cc1ccc(C)cc1/C=C(/O)[C@@H](C#N)c1nnc[nH]1", "delta_h_relative_to_the_lowest_isomer_listed_kcal_per_mol": 1.8}
{"isomer": "C=Cc1ccc(C)cc1/C=C(\\O)[C@@H](C#N)c1nnc[nH]1", "delta_h_relative_to_the_lowest_isomer_listed_kcal_per_mol": 0.0}